Relaxed molecules: computed positions (bohr); atoms in the order of the SMILES, hydrogens last

N#C[C@](N)(CO)c1ccc(F)cc1:

atom x y z
N1 3.251 4.231 3.377
C2 1.626 3.078 2.474
C3 -0.555 1.624 1.477
N4 -2.637 3.264 0.760
C5 -1.494 -0.060 3.661
O6 -2.320 1.384 5.743
C7 0.257 -0.046 -0.710
C8 -1.581 -0.969 -2.359
C9 -0.928 -2.608 -4.301
C10 1.578 -3.306 -4.563
F11 2.220 -4.880 -6.444
C12 3.444 -2.424 -2.964
C13 2.764 -0.786 -1.026
H14 -3.322 4.124 2.327
H15 -2.057 4.612 -0.464
H16 -3.125 -1.099 2.968
H17 -0.007 -1.392 4.181
H18 -0.862 2.036 6.609
H19 -3.518 -0.376 -2.124
H20 -2.322 -3.336 -5.601
H21 5.380 -3.004 -3.242
H22 4.211 -0.066 0.225

O=C(F)CCC(=O)OC(F)(F)F:

atom x y z
O1 -0.673 -2.131 -4.224
C2 -2.122 -3.040 -2.787
F3 -3.066 -5.367 -3.176
C4 -3.192 -1.898 -0.428
C5 -2.008 0.649 0.122
C6 0.722 0.367 0.847
O7 1.775 -1.540 1.410
O8 1.865 2.712 0.831
C9 4.359 2.854 1.524
F10 5.005 5.259 1.360
F11 4.714 2.090 3.878
F12 5.828 1.523 0.013
H13 -2.883 -3.226 1.114
H14 -5.227 -1.731 -0.685
H15 -2.130 1.912 -1.496
H16 -2.965 1.572 1.695

O=C1NC(=O)[C@H](c2ccc([N+](=O)[O-])cc2)[C@@H]1CO:

atom x y z
O1 2.574 7.656 2.334
C2 2.652 5.605 1.352
N3 3.923 5.020 -0.851
C4 3.706 2.524 -1.599
O5 4.440 1.680 -3.578
C6 2.531 1.103 0.614
C7 0.876 -1.115 -0.035
C8 0.528 -2.983 1.794
C9 -1.050 -5.030 1.358
C10 -2.261 -5.185 -0.958
N11 -3.935 -7.342 -1.450
O12 -4.963 -7.450 -3.514
O13 -4.202 -8.895 0.239
C14 -1.939 -3.378 -2.826
C15 -0.365 -1.333 -2.349
C16 1.320 3.210 2.233
C17 -1.498 3.564 1.822
O18 -1.837 4.145 -0.773
H19 4.758 6.341 -1.936
H20 4.162 0.381 1.663
H21 1.505 -2.837 3.585
H22 -1.340 -6.485 2.754
H23 -2.905 -3.587 -4.606
H24 -0.093 0.081 -3.790
H25 1.661 2.948 4.246
H26 -2.501 1.834 2.335
H27 -2.147 5.113 3.022
H28 -3.600 4.406 -1.093